**Conformers of c1ccc(Nc2cccc3ncccc23)cc1 (calculated, isolated molecules, atoms numbered as in the SMILES, hydrogens last, machine-learned potential, ±0.4 kJ/mol)**

conformer,shape,ΔE (kJ/mol)
1,C3-C4-N5-C6 -174°; C4-N5-C6-C7 109°,0.00
2,C3-C4-N5-C6 48°; C4-N5-C6-C7 13°,2.00
3,C3-C4-N5-C6 28°; C4-N5-C6-C7 57°,7.11